Computed vibrations of CO[C@H](O)/C=C/C(=O)C(F)F, C6H8F2O3 (isolated molecules, harmonic)

Frequencies (harmonic, cm-1): 28, 44, 79, 86, 121, 138, 193, 204, 243, 255, 335, 373, 419, 457, 566, 587, 637, 690, 757, 872, 899, 948, 1018, 1065, 1087, 1104, 1141, 1164, 1188, 1205, 1233, 1282, 1313, 1341, 1380, 1383, 1402, 1435, 1483, 1500, 1523, 1696, 1768, 3021, 3023, 3102, 3136, 3159, 3183, 3218, 3806
Zero-point energy: 373 kJ/mol
Entropy at 298.15 K (vibrations below 60 cm^-1 counted as 60): 458.5 J/(mol K)
Rotational constants (GHz): 1.937, 0.493, 0.436